Distorted molecules: computed positions (Å), relaxed positions (Å), forces (eV/Å, ±0.009) and work on the way back, half of force times distance (eV); atoms in the order of the SMILES, hydrogens last

**C[S@](=O)/C(C[S@@](C)=O)=N\O**

19
positions, relaxed positions, forces, work
C 0.138 2.217 1.112 0.138 2.217 1.112 0.015 -0.031 0.028 0.000
S 1.633 1.492 0.428 1.633 1.492 0.428 0.172 0.524 -0.084 0.000
O 1.853 2.091 -0.910 1.853 2.091 -0.910 0.031 0.058 -0.055 0.000
C 0.925 -0.159 0.103 0.925 -0.159 0.103 1.612 10.101 -9.639 0.000
C 0.633 -0.490 -1.321 0.633 -0.490 -1.321 -0.085 0.195 -0.556 0.000
S -1.149 -0.403 -1.726 -1.149 -0.403 -1.726 0.094 0.003 0.018 0.000
C -1.658 -1.895 -0.875 -1.658 -1.895 -0.875 0.002 -0.010 0.033 0.000
O -1.724 0.728 -0.958 -1.724 0.728 -0.958 0.010 -0.002 0.012 0.000
N 0.807 -0.941 0.900 0.791 -1.048 1.008 -1.707 -11.367 12.014 1.271
O 1.106 -0.536 2.272 1.106 -0.536 2.272 0.055 0.886 -1.116 0.000
H 0.380 3.262 1.289 0.380 3.262 1.289 0.001 -0.005 -0.002 0.000
H -0.085 1.708 2.048 -0.085 1.708 2.048 0.004 0.011 -0.017 0.000
H -0.669 2.104 0.393 -0.669 2.104 0.393 -0.025 0.012 -0.010 0.000
H 0.980 -1.487 -1.586 0.980 -1.487 -1.586 0.019 0.023 0.053 0.000
H 1.108 0.258 -1.956 1.108 0.258 -1.956 -0.011 0.003 -0.035 0.000
H -2.740 -1.936 -0.970 -2.740 -1.936 -0.970 0.001 0.000 0.000 0.000
H -1.362 -1.835 0.170 -1.362 -1.835 0.170 -0.016 -0.009 -0.032 0.000
H -1.206 -2.758 -1.361 -1.206 -2.758 -1.361 0.000 0.003 0.009 0.000
H 1.048 -1.311 2.835 1.048 -1.311 2.835 -0.170 -0.392 -0.623 0.000

Sum of the work: 1.271 eV. Energy above the relaxed shape: 1.100 eV

**COC[C@@H]1C(=O)NC(=O)[C@@H]1c1ccc(C)cc1**

32
positions, relaxed positions, forces, work
C 0.420 -1.552 -2.467 0.420 -1.552 -2.467 0.431 6.079 -0.684 0.000
O 1.273 -1.088 -1.444 1.273 -1.088 -1.444 0.037 0.107 0.015 0.000
C 1.466 0.306 -1.514 1.466 0.306 -1.514 0.031 -0.029 0.022 0.000
C 2.203 0.724 -0.256 2.203 0.724 -0.256 0.000 0.033 -0.006 0.000
C 3.481 -0.098 -0.160 3.481 -0.098 -0.160 -0.008 -0.002 0.001 0.000
O 4.456 -0.013 -0.861 4.456 -0.013 -0.861 0.003 -0.006 0.000 0.000
N 3.306 -1.003 0.868 3.306 -1.003 0.868 0.036 -0.003 -0.009 0.000
C 2.092 -0.899 1.527 2.092 -0.899 1.527 -0.027 -0.050 0.048 0.000
O 1.692 -1.674 2.357 1.692 -1.674 2.357 0.016 0.037 -0.032 0.000
C 1.445 0.395 1.051 1.445 0.395 1.051 -0.017 -0.008 -0.002 0.000
C -0.057 0.406 0.971 -0.057 0.406 0.971 -0.003 -0.039 -0.015 0.000
C -0.813 -0.749 0.783 -0.813 -0.749 0.783 0.030 0.039 0.011 0.000
C -2.194 -0.669 0.646 -2.194 -0.669 0.646 -0.016 -0.021 -0.012 0.000
C -2.860 0.554 0.688 -2.860 0.554 0.688 0.006 0.013 0.013 0.000
C -4.355 0.632 0.563 -4.355 0.632 0.563 0.003 0.012 -0.005 0.000
C -2.099 1.706 0.882 -2.099 1.706 0.882 -0.008 0.009 0.000 0.000
C -0.720 1.632 1.026 -0.720 1.632 1.026 -0.011 0.022 0.005 0.000
H 0.345 -2.501 -2.367 0.335 -2.629 -2.353 -0.486 -6.375 0.693 0.415
H 0.831 -1.325 -3.454 0.831 -1.325 -3.454 -0.001 0.104 -0.032 0.000
H -0.572 -1.099 -2.379 -0.572 -1.099 -2.379 0.007 0.094 -0.025 0.000
H 0.502 0.824 -1.569 0.502 0.824 -1.569 -0.008 0.001 -0.003 0.000
H 2.062 0.567 -2.395 2.062 0.567 -2.395 -0.005 0.001 0.006 0.000
H 2.460 1.779 -0.336 2.460 1.779 -0.336 0.002 -0.012 0.003 0.000
H 3.960 -1.747 1.054 3.960 -1.747 1.054 -0.019 0.018 -0.001 0.000
H 1.747 1.134 1.801 1.747 1.134 1.801 0.007 0.009 0.007 0.000
H -0.325 -1.711 0.749 -0.325 -1.711 0.749 0.001 -0.005 0.000 0.000
H -2.765 -1.579 0.504 -2.765 -1.579 0.504 -0.001 0.004 0.003 0.000
H -4.652 1.454 -0.087 -4.652 1.454 -0.087 0.002 -0.004 0.005 0.000
H -4.817 0.800 1.537 -4.817 0.800 1.537 -0.004 0.001 0.004 0.000
H -4.763 -0.290 0.156 -4.763 -0.290 0.156 -0.002 -0.008 -0.006 0.000
H -2.590 2.671 0.924 -2.590 2.671 0.924 0.005 -0.010 -0.001 0.000
H -0.150 2.541 1.181 -0.150 2.541 1.181 -0.001 -0.011 -0.003 0.000

Sum of the work: 0.415 eV. Energy above the relaxed shape: 0.366 eV